**Effects of one substituent, computed (gas phase, 298.15 K, ±0.6 kcal/mol)**

**Bond dissociation enthalpy**

| substituent | molecule | product | bond dissociation enthalpy (kcal/mol) |
| --- | --- | --- | --- |
| H | COCCC(O)OC | COCCC([O])OC + [H] | 107.2 |
| dimethylamino | COCCC(O)(OC)N(C)C | COCCC([O])(OC)N(C)C + [H] | 109.3 |
| 4-chlorophenyl | COCCC(O)(OC)c1ccc(Cl)cc1 | COCCC([O])(OC)c1ccc(Cl)cc1 + [H] | 109.6 |
| 2-oxopropyl | COCCC(O)(CC(C)=O)OC | COCCC([O])(CC(C)=O)OC + [H] | 109.6 |
| 4-methoxyphenyl | COCCC(O)(OC)c1ccc(OC)cc1 | COCCC([O])(OC)c1ccc(OC)cc1 + [H] | 110.4 |
| 4-cyanophenyl | COCCC(O)(OC)c1ccc(C#N)cc1 | COCCC([O])(OC)c1ccc(C#N)cc1 + [H] | 111.3 |
| cyano | COCCC(O)(C#N)OC | COCCC([O])(C#N)OC + [H] | 113.2 |
| acetamido | COCCC(O)(NC(C)=O)OC | COCCC([O])(NC(C)=O)OC + [H] | 113.7 |

| substituent | molecule | product | bond dissociation enthalpy (kcal/mol) |
| --- | --- | --- | --- |
| aminomethyl | NCC(S)NC(=O)c1ccccc1 | NCC(S)NC(=O)c1cc[c]cc1 + [H] | 112.8 |
| acetamido | CC(=O)NC(S)NC(=O)c1ccccc1 | CC(=O)NC(S)NC(=O)c1cc[c]cc1 + [H] | 112.9 |
| tert-butyl | CC(C)(C)C(S)NC(=O)c1ccccc1 | CC(C)(C)C(S)NC(=O)c1cc[c]cc1 + [H] | 112.9 |
| acetoxy | CC(=O)OC(S)NC(=O)c1ccccc1 | CC(=O)OC(S)NC(=O)c1cc[c]cc1 + [H] | 112.9 |
| methoxy | COC(S)NC(=O)c1ccccc1 | COC(S)NC(=O)c1cc[c]cc1 + [H] | 113.0 |
| mercapto | O=C(NC(S)S)c1ccccc1 | O=C(NC(S)S)c1cc[c]cc1 + [H] | 113.0 |
| trifluoromethyl | O=C(NC(S)C(F)(F)F)c1ccccc1 | O=C(NC(S)C(F)(F)F)c1cc[c]cc1 + [H] | 113.0 |
| formyl | O=CC(S)NC(=O)c1ccccc1 | O=CC(S)NC(=O)c1cc[c]cc1 + [H] | 113.1 |

**Deprotonation enthalpy**

| substituent | molecule | product | deprotonation enthalpy (kcal/mol) |
| --- | --- | --- | --- |
| acetamido | CC(=O)NNC(C(=O)O)c1ccc(N)cc1 | CC(=O)NN[C-](C(=O)O)c1ccc(N)cc1 | 346.0 |
| phenyl | Nc1ccc(C(Nc2ccccc2)C(=O)O)cc1 | Nc1ccc([C-](Nc2ccccc2)C(=O)O)cc1 | 348.1 |
| chloromethyl | Nc1ccc(C(NCCl)C(=O)O)cc1 | Nc1ccc([C-](NCCl)C(=O)O)cc1 | 350.6 |
| cyclopropyl | Nc1ccc(C(NC2CC2)C(=O)O)cc1 | Nc1ccc([C-](NC2CC2)C(=O)O)cc1 | 354.3 |
| methyl | CNC(C(=O)O)c1ccc(N)cc1 | CN[C-](C(=O)O)c1ccc(N)cc1 | 354.4 |
| H | Nc1ccc(C(N)C(=O)O)cc1 | Nc1ccc([C-](N)C(=O)O)cc1 | 355.7 |